## Computed interaction energies (isolated molecules, molecules kept rigid in the shapes that they have in contact, zero with the same shapes far apart, machine-learned potential, ±0.1 kcal/mol)

### N-methylacetamide (CNC(C)=O) and indole (c1ccc2[nH]ccc2c1), O···H

distance (Å)	energy (kcal/mol)
1.52	-4.8
1.72	-9.3
1.92	-10.3
2.12	-9.7
2.32	-8.6
2.62	-6.8
2.92	-5.3
3.42	-3.5
3.92	-2.3
4.92	-1.2
5.92	-0.6
7.92	-0.3

### CC1=C[C@@H]1CN and methanol (CO), N···H

distance (Å)	energy (kcal/mol)
1.53	-3.4
1.73	-7.7
1.93	-8.7
2.13	-8.1
2.33	-7.1
2.63	-5.4
2.93	-4.0
3.43	-2.4
3.93	-1.5
4.93	-0.7
5.93	-0.3
7.93	-0.1